**Isomers of C6H12O4 (computed, gas phase, 298.15 K, machine-learned potential, ±0.02 eV)**

isomer: ΔH relative to the lowest isomer listed (eV)
CO[C@@H](CO)CCC(=O)O: 0.000
CC[C@@H](O)C(=O)OCOC: 0.243
CO[C@@H](O)[C@@H](O)CC(C)=O: 0.285
COC[C@@H](C)OC(=O)CO: 0.413
CC(=O)CCOCOCO: 0.736
COCC(=O)C[C@@H](O)CO: 0.853
C[C@@H](CCCO)C(=O)OO: 2.176
COO[C@@H]1C[C@@H](CO)CO1: 3.250